Calculated isomers (isolated molecules, 298.15 K):

**C7H8OS (±1.7 kJ/mol)**

isomer	enthalpy above the lowest of these (kJ/mol)
CCc1ccc(C=O)s1	0.0
CS[C@H]1C=CC=CC1=O	61.6
O[C@H]1C[C@@H]1c1cccs1	97.2
Oc1ccc(C2CC2)s1	103.1
C#CCOC(=S)CC=C	267.1
C#CCC(=S)C[C@H]1CO1	322.6
C#C[C@H]1C=C([S@](C)=O)C1	375.7
C#CC=C=CC[S@](C)=O	377.0

**C13H18N4O2S (±4 kJ/mol)**

isomer	enthalpy above the lowest of these (kJ/mol)
N[C@H]1CCC[C@]2(C=O)[C@H](C(=O)Nc3cnns3)CC[C@H]12	0.0
CC[C@H](OC)C(C)(C)c1nc2c(C(N)=O)nncc2s1	11.7
C[C@H]1CCC[C@@H](S(=O)(=O)Nc2ccc3nn[nH]c3c2)C1	13.2
COCN(C)c1nscc1N(C)COc1ccccn1	115.3
O[C@]1(/C=N/c2ccnnn2)COC[C@H]2CCCCS[C@@H]21	223.9

**C8H10NO3P (±2 kJ/mol)**

isomer	enthalpy above the lowest of these (kJ/mol)
CP(C)(=O)c1cccc([N+](=O)[O-])c1	0.0
CP(C)c1cc(O)cc([N+](=O)[O-])c1	138.3
CO[P@H]Cc1ccc([N+](=O)[O-])cc1	158.7
O=[N+]([O-])c1ccc([P@H]CCO)cc1	188.1

**C4H6F3N (±1.5 kJ/mol)**

isomer	enthalpy above the lowest of these (kJ/mol)
N[C@H]1C[C@@H]1C(F)(F)F	0.0
FC(F)(F)C1CNC1	23.4

**C5H7N3OS (±1.9 kJ/mol)**

isomer	enthalpy above the lowest of these (kJ/mol)
CSc1c[nH]c(=O)nc1N	0.0
CC(=O)Nc1nc(N)cs1	4.8
NCc1csc(C(N)=O)n1	13.7
CCc1snnc1C(N)=O	74.2
C=CCSc1noc(N)n1	216.1
C=CCCOc1nnsn1	241.2
C=C[C@H](CO)c1nnns1	267.2
CN[C@H]1Nc2nocc2S1	274.6

**C6H14N2O2 (±0.8 kJ/mol)**

isomer	enthalpy above the lowest of these (kJ/mol)
CO[C@H]1CC[C@@H](N)[C@@H]1NO	0.0
CO[C@H]1CC[C@H](N)[C@@H]1NO	0.9
CO[C@H]1CC[C@H](N)[C@H]1NO	1.7
CO[C@H]1CC[C@@H](N)[C@H]1NO	4.9